Computed conformers of C=C[C@H](N/C=C/OC)c1ccc(Cl)cc1 (gas phase, atoms numbered as in the SMILES, hydrogens last, ±0.4 kJ/mol)

conformer,shape,relative energy (kJ/mol)
1,C1-C2-C3-N4 -120°; C2-C3-N4-C5 172°; C3-N4-C5-C6 -123°; C5-C6-O7-C8 -3°; C2-C3-C9-C10 -94°,0.0
2,C1-C2-C3-N4 -122°; C2-C3-N4-C5 67°; C3-N4-C5-C6 125°; C5-C6-O7-C8 3°; C2-C3-C9-C10 82°,1.8
3,C1-C2-C3-N4 -120°; C2-C3-N4-C5 165°; C3-N4-C5-C6 13°; C5-C6-O7-C8 -140°; C2-C3-C9-C10 -83°,2.0
4,C1-C2-C3-N4 -118°; C2-C3-N4-C5 -62°; C3-N4-C5-C6 123°; C5-C6-O7-C8 3°; C2-C3-C9-C10 -21°,4.7
5,C1-C2-C3-N4 14°; C2-C3-N4-C5 167°; C3-N4-C5-C6 11°; C5-C6-O7-C8 -140°; C2-C3-C9-C10 -89°,5.7